# Calculated bond strengths (isolated molecules, 298.15 K, ±1.9 kJ/mol)

## CC(C)[SiH2]OCS

bond  radicals formed                             bond dissociation enthalpy (kJ/mol)
O-Si  CC(C)[SiH2] + [O]CS                         475
C-H   [CH2]C(C)[SiH2]OCS + hydrogen atom, [H]     413
Si-H  CC(C)[SiH]OCS + hydrogen atom, [H]          387
C-H   C[C](C)[SiH2]OCS + hydrogen atom, [H]       386
C-H   CC(C)[SiH2]O[CH]S + hydrogen atom, [H]      386
C-O   CC(C)[SiH2][O] + [CH2]S                     371
S-H   CC(C)[SiH2]OC[S] + hydrogen atom, [H]       358
C-C   methyl radical, [CH3] + C[CH][SiH2]OCS      355
C-Si  isopropyl radical, C[CH]C + [SiH2]OCS       354
C-S   [CH2]O[SiH2]C(C)C + sulfanyl radical, [SH]  298

## CC(S)CCN(C)C

bond  radicals formed                        bond dissociation enthalpy (kJ/mol)
C-H   [CH2]C(S)CCN(C)C + hydrogen atom, [H]  421
C-H   CC(S)[CH]CN(C)C + hydrogen atom, [H]   407
C-H   C[C](S)CCN(C)C + hydrogen atom, [H]    392
C-H   [CH2]N(C)CCC(C)S + hydrogen atom, [H]  386
C-H   CC(S)C[CH]N(C)C + hydrogen atom, [H]   386
S-H   CC([S])CCN(C)C + hydrogen atom, [H]    352
C-C   C[CH]S + [CH2]CN(C)C                   350
C-C   methyl radical, [CH3] + CN(C)CC[CH]S   348
C-C   [CH2]C(C)S + [CH2]N(C)C                338
C-N   [CH2]CC(C)S + C[N]C                    334
C-N   C[N]CCC(C)S + methyl radical, [CH3]    325
C-S   C[CH]CCN(C)C + sulfanyl radical, [SH]  312

## Nc1ccccc1F

bond  radicals formed                     bond dissociation enthalpy (kJ/mol)
C-F   Nc1[c]cccc1 + fluorine atom, [F]    530
C-H   Nc1ccc[c]c1F + hydrogen atom, [H]   481
C-H   Nc1cc[c]cc1F + hydrogen atom, [H]   476
C-H   Nc1[c]cccc1F + hydrogen atom, [H]   475
C-H   Nc1c[c]ccc1F + hydrogen atom, [H]   474
C-N   amino radical, [NH2] + Fc1[c]cccc1  444
N-H   [NH]c1ccccc1F + hydrogen atom, [H]  380

## C=CC=CC=CCl

bond  radicals formed                      bond dissociation enthalpy (kJ/mol)
C-C   [CH]=CC=C + [CH]=CCl                 499
C-C   vinyl radical, [CH]=C + [CH]=CC=CCl  495
C-H   [CH]=CC=CC=CCl + hydrogen atom, [H]  471
C-H   C=CC=CC=[C]Cl + hydrogen atom, [H]   459
C-H   C=C[C]=CC=CCl + hydrogen atom, [H]   435
C-H   C=CC=[C]C=CCl + hydrogen atom, [H]   431
C-H   C=CC=C[C]=CCl + hydrogen atom, [H]   414
C-Cl  [CH]=CC=CC=C + chlorine atom, [Cl]   402
C-H   C=[C]C=CC=CCl + hydrogen atom, [H]   399